**Calculated enthalpies of isomers (gas phase, 298.15 K)**

C7H7Cl (±0.016 eV):

isomer: enthalpy above the lowest of these (eV)
CC#CC1=C[C@@H]1CCl: 0.775
C#CCCC#CCCl: 0.356
C#C[C@@H](Cl)CC#CC: 0.275
C#CCC(Cl)CC#C: 0.260
C#C[C@@H]1C=C(CCl)C1: 0.075
C#C[C@@H]1C[C@@H]1/C=C\Cl: 0.000

C8H10O2S (±0.009 eV):

CC#C[C@@H]1COC(=O)[C@@H]1SC: 0.007
CC#C[C@@H]1COC(=O)[C@H]1SC: 0.000

C14H24O2 (±0.011 eV):

CC(=O)O[C@@H]1CCC[C@@H]2CC[C@@H](C)C[C@@H]2C1: 0.085
CC(=O)O[C@@H]1CCC[C@H]2CC[C@@H](C)C[C@H]2C1: 0.054
CC(=O)O[C@@H]1CCC[C@H]2CC[C@@H](C)C[C@@H]2C1: 0.009
CC(=O)O[C@@H]1CCC[C@@H]2CC[C@H](C)C[C@@H]2C1: 0.000

C9H20N4 (±0.01 eV):

CN[C@@H]1NCC[C@H]2CN(CN)C[C@@H]21: 0.125
CN[C@@H]1NCC[C@@H]2CN(CN)C[C@H]21: 0.050
CN[C@@H]1NCC[C@@H]2CN(CN)C[C@@H]21: 0.008
CN[C@@H]1NCC[C@H]2CN(CN)C[C@H]21: 0.000

C11H15N3O2S (±0.03 eV):

Cc1nnc(/C=C\O)c(N)c1S[C@@H]1C[C@H]1CO: 2.637
O=C(Cc1nnns1)[C@@H]1CO[C@H]2CCCC[C@H]21: 2.206
O=C(N[C@@H]1CCCN1)[C@H]1Cc2cnoc2CS1: 1.766
CO[C@@]1(NC(=O)Nc2ccccn2)CCSC1: 0.235
Nc1nccc2c1CS[C@@H](C(=O)NCCO)C2: 0.000

C9H16S (±0.02 eV):

C1CC(CSCC2CC2)C1: 1.233
S[C@@H]1CCC[C@H](C2CC2)C1: 0.000